Acidities, computed (isolated molecules, 298.15 K, ±2 kJ/mol):

**O=[N+]([O-])c1ccc(S)o1**

ion formed,atom,deprotonation enthalpy (kJ/mol)
O=[N+]([O-])c1ccc([S-])o1,S,1321

**OB(O)c1ccco1**

ion formed,atom,deprotonation enthalpy (kJ/mol)
[O-]B(O)c1ccco1,O,1484

**OCCc1ccc(-c2ccc(C(F)(F)F)cc2)o1**

ion formed,atom,deprotonation enthalpy (kJ/mol)
[O-]CCc1ccc(-c2ccc(C(F)(F)F)cc2)o1,O,1527